Electron affinities of radicals (computed, isolated molecules, 298.15 K, ±0.4 kcal/mol)

radical,anion,electron affinity (kcal/mol)
CO[SiH2]C([NH])=O,CO[SiH2]C([NH-])=O,66.2